# Conformers (calculated, gas phase, atoms numbered as in the SMILES, hydrogens last, machine-learned potential, ±0.4 kJ/mol)

## CC(C)[C@@H]1N[C@@H]1[C@@H]1CO1

conformer: shape, relative energy (kJ/mol)
1: C1-C2-C4-N5 -77°; N5-C6-C7-C8 54°; hydrogen bond N5-H···O9 2.30 Å, 0.0
2: C1-C2-C4-N5 -81°; N5-C6-C7-C8 176°, 0.6
3: C1-C2-C4-N5 -84°; N5-C6-C7-C8 36°, 2.9
4: C1-C2-C4-N5 -80°; N5-C6-C7-C8 165°, 8.3
5: C1-C2-C4-N5 160°; N5-C6-C7-C8 -171°, 11.9

## CC(C)[C@@H]1N[C@H]1[C@H]1CO1

1: C1-C2-C4-N5 -80°; N5-C6-C7-C8 -44°, 0.0
2: C1-C2-C4-N5 48°; N5-C6-C7-C8 -44°, 3.5
3: C1-C2-C4-N5 166°; N5-C6-C7-C8 -43°, 3.6
4: C1-C2-C4-N5 -78°; N5-C6-C7-C8 -162°, 6.8
5: C1-C2-C4-N5 156°; N5-C6-C7-C8 65°, 12.0

## CC(C)[C@@H]1N[C@H]1CF

1: C1-C2-C4-N5 156°; N5-C6-C7-F8 41°, 0.0
2: C1-C2-C4-N5 -75°; N5-C6-C7-F8 41°, 3.5
3: C1-C2-C4-N5 166°; N5-C6-C7-F8 40°, 3.7
4: C1-C2-C4-N5 164°; N5-C6-C7-F8 158°, 6.6
5: C1-C2-C4-N5 -76°; N5-C6-C7-F8 158°, 6.7